Proton affinity by substituent (computed, gas phase, 298.15 K, ±2 kJ/mol)

substituent: molecule, product, proton affinity (kJ/mol)
trifluoromethyl: CC(=O)c1cc(C(F)(F)F)no1, CC(=O)c1cc(C(F)(F)F)[nH+]o1, 794.7
formyl: CC(=O)c1cc(C=O)no1, CC(=O)c1cc(C=O)[nH+]o1, 808.8
ethyl: CCc1cc(C(C)=O)on1, CCc1cc(C(C)=O)o[nH+]1, 862.5
H: CC(=O)c1ccno1, CC(=O)c1cc[nH+]o1, 831.3
amino: CC(=O)c1cc(N)no1, CC(=O)c1cc(N)[nH+]o1, 877.1